# Conformers, calculated (isolated molecules, atoms numbered as in the SMILES, hydrogens last, from a machine-learned potential, ±0.4 kJ/mol)

## CO/C=C/N(C)CBr

conformer: shape | relative energy (kJ/mol)
1: C1-O2-C3-C4 -4°; C3-C4-N5-C6 -4°; C4-N5-C7-Br8 73° | 0.0
2: C1-O2-C3-C4 3°; C3-C4-N5-C6 136°; C4-N5-C7-Br8 75° | 2.0
3: C1-O2-C3-C4 147°; C3-C4-N5-C6 140°; C4-N5-C7-Br8 74° | 5.2
4: C1-O2-C3-C4 143°; C3-C4-N5-C6 7°; C4-N5-C7-Br8 -74° | 5.2

## CO/C=C\N(C)CBr

1: C1-O2-C3-C4 -143°; C3-C4-N5-C6 160°; C4-N5-C7-Br8 71° | 0.0
2: C1-O2-C3-C4 161°; C3-C4-N5-C6 -29°; C4-N5-C7-Br8 74° | 3.9
3: C1-O2-C3-C4 158°; C3-C4-N5-C6 -21°; C4-N5-C7-Br8 75° | 4.1

## C=C[C@H]1C[C@@H](C(C)(C)C(O)O)C1

1: C1-C2-C3-C4 128°; C4-C5-C6-C7 59°; C5-C6-C9-O10 58°; C6-C9-O10-H27 -179°; C6-C9-O11-H28 58° | 0.0
2: C1-C2-C3-C4 128°; C4-C5-C6-C7 -71°; C5-C6-C9-O10 178°; C6-C9-O10-H27 -60°; C6-C9-O11-H28 180° | 0.2
3: C1-C2-C3-C4 9°; C4-C5-C6-C7 44°; C5-C6-C9-O10 -60°; C6-C9-O10-H27 180°; C6-C9-O11-H28 -57° | 1.2
4: C1-C2-C3-C4 -53°; C4-C5-C6-C7 -66°; C5-C6-C9-O10 -179°; C6-C9-O10-H27 179°; C6-C9-O11-H28 62° | 8.2

## NC[C@@H](O)Cc1ccc(N)cc1

1: H13-N1-C2-C3 78°; N1-C2-C3-O4 54°; C2-C3-O4-H18 -36°; C2-C3-C5-C6 -52°; C3-C5-C6-C7 108°; hydrogen bond O4-H···N1 2.15 Å | 0.0
2: H13-N1-C2-C3 -53°; N1-C2-C3-O4 59°; C2-C3-O4-H18 178°; C2-C3-C5-C6 -178°; C3-C5-C6-C7 -83° | 1.8
3: H13-N1-C2-C3 79°; N1-C2-C3-O4 53°; C2-C3-O4-H18 -39°; C2-C3-C5-C6 172°; C3-C5-C6-C7 76°; hydrogen bond O4-H···N1 2.16 Å | 1.9
4: H13-N1-C2-C3 167°; N1-C2-C3-O4 171°; C2-C3-O4-H18 173°; C2-C3-C5-C6 180°; C3-C5-C6-C7 -80° | 6.3
5: H13-N1-C2-C3 -58°; N1-C2-C3-O4 172°; C2-C3-O4-H18 174°; C2-C3-C5-C6 -178°; C3-C5-C6-C7 95° | 7.9

## N[C@@H](CO)N=O

1: H7-N1-C2-C3 -77°; N1-C2-C3-O4 -60°; C2-C3-O4-H12 46°; N1-C2-N5-O6 -9° | 0.0
2: H7-N1-C2-C3 -83°; N1-C2-C3-O4 49°; C2-C3-O4-H12 -69°; N1-C2-N5-O6 -7° | 3.8
3: H7-N1-C2-C3 -70°; N1-C2-C3-O4 -58°; C2-C3-O4-H12 42°; N1-C2-N5-O6 141°; hydrogen bond O4-H···N1 2.27 Å | 5.9
4: H7-N1-C2-C3 178°; N1-C2-C3-O4 177°; C2-C3-O4-H12 -75°; N1-C2-N5-O6 105° | 10.7
5: H7-N1-C2-C3 -69°; N1-C2-C3-O4 -168°; C2-C3-O4-H12 -175°; N1-C2-N5-O6 -3° | 17.0

## CCc1cc(S(N)(=O)=O)c2n[nH]nc2c1

1: C1-C2-C3-C4 73°; C4-C5-S6-N7 126°; C5-S6-N7-H22 100° | 0.0
2: C1-C2-C3-C4 -71°; C4-C5-S6-N7 126°; C5-S6-N7-H22 -128° | 0.1
3: C1-C2-C3-C4 -178°; C4-C5-S6-N7 125°; C5-S6-N7-H22 -131° | 1.5
4: C1-C2-C3-C4 73°; C4-C5-S6-N7 1°; C5-S6-N7-H22 115° | 11.3